Calculated effects of one substituent (gas phase, 298.15 K, ±2 kJ/mol)

Bond dissociation enthalpy:

{"substituent": "formyl", "molecule": "CC(=O)OCCC=O", "product": "[CH2]C(=O)OCCC=O + [H]", "bond_dissociation_enthalpy_kj_per_mol": 410.8}
{"substituent": "aminomethyl", "molecule": "CC(=O)OCCCN", "product": "[CH2]C(=O)OCCCN + [H]", "bond_dissociation_enthalpy_kj_per_mol": 412.0}
{"substituent": "4-fluorophenyl", "molecule": "CC(=O)OCCc1ccc(F)cc1", "product": "[CH2]C(=O)OCCc1ccc(F)cc1 + [H]", "bond_dissociation_enthalpy_kj_per_mol": 412.2}
{"substituent": "4-methoxyphenyl", "molecule": "COc1ccc(CCOC(C)=O)cc1", "product": "[CH2]C(=O)OCCc1ccc(OC)cc1 + [H]", "bond_dissociation_enthalpy_kj_per_mol": 412.2}
{"substituent": "phenoxy", "molecule": "CC(=O)OCCOc1ccccc1", "product": "[CH2]C(=O)OCCOc1ccccc1 + [H]", "bond_dissociation_enthalpy_kj_per_mol": 412.4}
{"substituent": "hydroxy", "molecule": "CC(=O)OCCO", "product": "[CH2]C(=O)OCCO + [H]", "bond_dissociation_enthalpy_kj_per_mol": 412.4}
{"substituent": "methoxycarbonyl", "molecule": "COC(=O)CCOC(C)=O", "product": "[CH2]C(=O)OCCC(=O)OC + [H]", "bond_dissociation_enthalpy_kj_per_mol": 412.6}
{"substituent": "ethyl", "molecule": "CCCCOC(C)=O", "product": "[CH2]C(=O)OCCCC + [H]", "bond_dissociation_enthalpy_kj_per_mol": 413.1}
{"substituent": "2-furyl", "molecule": "CC(=O)OCCc1ccco1", "product": "[CH2]C(=O)OCCc1ccco1 + [H]", "bond_dissociation_enthalpy_kj_per_mol": 413.1}
{"substituent": "isopropenyl", "molecule": "C=C(C)CCOC(C)=O", "product": "[CH2]C(=O)OCCC(=C)C + [H]", "bond_dissociation_enthalpy_kj_per_mol": 413.1}
{"substituent": "methoxy", "molecule": "COCCOC(C)=O", "product": "[CH2]C(=O)OCCOC + [H]", "bond_dissociation_enthalpy_kj_per_mol": 413.9}
{"substituent": "benzyl", "molecule": "CC(=O)OCCCc1ccccc1", "product": "[CH2]C(=O)OCCCc1ccccc1 + [H]", "bond_dissociation_enthalpy_kj_per_mol": 414.6}

{"substituent": "ethyl", "molecule": "CCCSCN(C)C", "product": "CCCS[CH]N(C)C + [H]", "bond_dissociation_enthalpy_kj_per_mol": 371.6}
{"substituent": "nitro", "molecule": "CN(C)CSC[N+](=O)[O-]", "product": "CN(C)[CH]SC[N+](=O)[O-] + [H]", "bond_dissociation_enthalpy_kj_per_mol": 371.8}
{"substituent": "fluoromethyl", "molecule": "CN(C)CSCCF", "product": "CN(C)[CH]SCCF + [H]", "bond_dissociation_enthalpy_kj_per_mol": 371.8}
{"substituent": "phenyl", "molecule": "CN(C)CSCc1ccccc1", "product": "CN(C)[CH]SCc1ccccc1 + [H]", "bond_dissociation_enthalpy_kj_per_mol": 372.0}
{"substituent": "methyl", "molecule": "CCSCN(C)C", "product": "CCS[CH]N(C)C + [H]", "bond_dissociation_enthalpy_kj_per_mol": 372.0}
{"substituent": "formyl", "molecule": "CN(C)CSCC=O", "product": "CN(C)[CH]SCC=O + [H]", "bond_dissociation_enthalpy_kj_per_mol": 372.7}
{"substituent": "ethynyl", "molecule": "C#CCSCN(C)C", "product": "C#CCS[CH]N(C)C + [H]", "bond_dissociation_enthalpy_kj_per_mol": 372.9}
{"substituent": "benzyl", "molecule": "CN(C)CSCCc1ccccc1", "product": "CN(C)[CH]SCCc1ccccc1 + [H]", "bond_dissociation_enthalpy_kj_per_mol": 373.1}
{"substituent": "aminomethyl", "molecule": "CN(C)CSCCN", "product": "CN(C)[CH]SCCN + [H]", "bond_dissociation_enthalpy_kj_per_mol": 373.8}
{"substituent": "H", "molecule": "CSCN(C)C", "product": "CS[CH]N(C)C + [H]", "bond_dissociation_enthalpy_kj_per_mol": 374.4}
{"substituent": "cyano", "molecule": "CN(C)CSCC#N", "product": "CN(C)[CH]SCC#N + [H]", "bond_dissociation_enthalpy_kj_per_mol": 375.6}
{"substituent": "carboxy", "molecule": "CN(C)CSCC(=O)O", "product": "CN(C)[CH]SCC(=O)O + [H]", "bond_dissociation_enthalpy_kj_per_mol": 382.4}

Proton affinity:

{"substituent": "nitro", "molecule": "CCN1CCC([N+](=O)[O-])CC1", "product": "CC[NH+]1CCC([N+](=O)[O-])CC1", "proton_affinity_kj_per_mol": 945.2}
{"substituent": "chloro", "molecule": "CCN1CCC(Cl)CC1", "product": "CC[NH+]1CCC(Cl)CC1", "proton_affinity_kj_per_mol": 963.0}
{"substituent": "bromo", "molecule": "CCN1CCC(Br)CC1", "product": "CC[NH+]1CCC(Br)CC1", "proton_affinity_kj_per_mol": 964.5}
{"substituent": "fluoro", "molecule": "CCN1CCC(F)CC1", "product": "CC[NH+]1CCC(F)CC1", "proton_affinity_kj_per_mol": 964.7}
{"substituent": "methylthio", "molecule": "CCN1CCC(SC)CC1", "product": "CC[NH+]1CCC(SC)CC1", "proton_affinity_kj_per_mol": 971.3}
{"substituent": "ethynyl", "molecule": "C#CC1CCN(CC)CC1", "product": "C#CC1CC[NH+](CC)CC1", "proton_affinity_kj_per_mol": 975.9}
{"substituent": "dimethylamino", "molecule": "CCN1CCC(N(C)C)CC1", "product": "CC[NH+]1CCC(N(C)C)CC1", "proton_affinity_kj_per_mol": 981.3}
{"substituent": "ethyl", "molecule": "CCC1CCN(CC)CC1", "product": "CCC1CC[NH+](CC)CC1", "proton_affinity_kj_per_mol": 983.5}
{"substituent": "isopropyl", "molecule": "CCN1CCC(C(C)C)CC1", "product": "CC[NH+]1CCC(C(C)C)CC1", "proton_affinity_kj_per_mol": 985.0}
{"substituent": "methoxy", "molecule": "CCN1CCC(OC)CC1", "product": "CC[NH+]1CCC(OC)CC1", "proton_affinity_kj_per_mol": 985.6}
{"substituent": "tert-butyl", "molecule": "CCN1CCC(C(C)(C)C)CC1", "product": "CC[NH+]1CCC(C(C)(C)C)CC1", "proton_affinity_kj_per_mol": 986.3}
{"substituent": "cyclopropyl", "molecule": "CCN1CCC(C2CC2)CC1", "product": "CC[NH+]1CCC(C2CC2)CC1", "proton_affinity_kj_per_mol": 996.9}